Calculated conformers (gas phase, atoms numbered as in the SMILES, hydrogens last, from a machine-learned potential, ±0.4 kJ/mol)

C=Cc1ncsc1NC(=O)[C@]1(C(F)F)[C@H](C[N+](=O)[O-])[C@@H]1OC:

conformer,shape,relative energy (kJ/mol)
1,C1-C2-C3-N4 1°; S6-C7-N8-C9 -4°; C7-N8-C9-O10 2°; N8-C9-C11-C12 -134°; C9-C11-C12-F13 71°; hydrogen bond N8-H···O21 1.89 Å,0.00
2,C1-C2-C3-N4 0°; S6-C7-N8-C9 1°; C7-N8-C9-O10 1°; N8-C9-C11-C12 84°; C9-C11-C12-F13 -65°; hydrogen bond N8-H···O19 2.06 Å,9.65
3,C1-C2-C3-N4 -145°; S6-C7-N8-C9 -10°; C7-N8-C9-O10 7°; N8-C9-C11-C12 69°; C9-C11-C12-F13 172°,13.68
4,C1-C2-C3-N4 0°; S6-C7-N8-C9 2°; C7-N8-C9-O10 -1°; N8-C9-C11-C12 -57°; C9-C11-C12-F13 68°,13.78
5,C1-C2-C3-N4 149°; S6-C7-N8-C9 -13°; C7-N8-C9-O10 0°; N8-C9-C11-C12 -68°; C9-C11-C12-F13 -51°,16.07

CC(C)[C@@H]1CCC[C@@H](c2ccccc2)C1:

conformer,shape,relative energy (kJ/mol)
1,C1-C2-C4-C5 176°; C7-C8-C9-C10 59°; C2 on C4 axial; C9 on C8 equatorial,0.00
2,C1-C2-C4-C5 -165°; C7-C8-C9-C10 -179°; C2 on C4 equatorial; C9 on C8 axial,4.70
3,C1-C2-C4-C5 -54°; C7-C8-C9-C10 -5°; C2 on C4 equatorial; C9 on C8 axial,5.21
4,C1-C2-C4-C5 57°; C7-C8-C9-C10 130°; C2 on C4 equatorial; C9 on C8 axial,5.59
5,C1-C2-C4-C5 -56°; C7-C8-C9-C10 68°; C2 on C4 equatorial; C9 on C8 axial,11.08

CC(C)[C@@H]1CCC[C@H](c2ccccc2)C1:

conformer,shape,relative energy (kJ/mol)
1,C1-C2-C4-C5 67°; C7-C8-C9-C10 118°; C2 on C4 equatorial; C9 on C8 equatorial,0.00
2,C1-C2-C4-C5 -179°; C7-C8-C9-C10 -61°; C2 on C4 equatorial; C9 on C8 equatorial,0.08
3,C1-C2-C4-C5 171°; C7-C8-C9-C10 113°,24.93
4,C1-C2-C4-C5 58°; C7-C8-C9-C10 113°,25.64
5,C1-C2-C4-C5 -176°; C7-C8-C9-C10 120°,25.73

C[S@@](=O)[C@@H]1O[C@@H]1C1CCC1:

conformer,shape,relative energy (kJ/mol)
1,C1-S2-C4-O5 -59°; O5-C6-C7-C8 97°,0.00
2,C1-S2-C4-O5 160°; O5-C6-C7-C8 91°,2.42
3,C1-S2-C4-O5 154°; O5-C6-C7-C8 76°,3.52
4,C1-S2-C4-O5 156°; O5-C6-C7-C8 87°,5.54